Computed forces (±0.2 kcal/mol/Å), one bond to hydrogen stretched or pressed. Atoms in the order of the SMILES, hydrogens last

| molecule | bond | relaxed length (Å) | length (Å) | force on H, away from its neighbour (kcal/mol/Å) | energy above the relaxed shape (kcal/mol) |
| --- | --- | --- | --- | --- | --- |
| COc1ccc([C@@H]2O[C@@H]2P(C)C)cc1 | C12–H25 | 1.091 | 1.003 | 85.0 | 3.4 |